Computed tautomeric equilibria (gas phase, 298.15 K, ±0.4 kcal/mol):

tautomer A: tautomer B, ΔH (A to B) (kcal/mol), ΔG (A to B) (kcal/mol)
- O=C1C=CC(Cl)=NC1: Oc1ccc(Cl)nc1, -16.6, -15.9
- O=C1C=CC(O)=NC1: Oc1ccc(O)nc1, -13.8, -13.2
- O=c1ccc(O)c[nH]1: Oc1ccc(O)nc1, -3.5, -3.2
- O=C1C=CC(=O)NC1: Oc1ccc(O)nc1, -5.7, -4.6
- O=C1C=CC(S)=NC1: Oc1ccc(S)nc1, -15.9, -15.4
- Oc1ccc(=S)[nH]c1: Oc1ccc(S)nc1, -4.4, -4.7
- O=C1C=CC(=S)NC1: Oc1ccc(S)nc1, -8.1, -7.7